## Isomers (calculated, isolated molecules, 298.15 K)

### C6H10NO3P (±0.5 kcal/mol)

isomer,ΔH relative to the lowest isomer listed (kcal/mol)
CP(C)/C=C\[C@@H](C=O)[N+](=O)[O-],96.4
CP(C)[C@@H](C=O)/C=C/[N+](=O)[O-],92.6
CP(C)CC(=O)O/N=C/C=O,53.2
CP(C)C(=O)CC(=O)C(N)=O,5.7
CC(=O)NC(=O)C(=O)P(C)C,0.0

### C7H12N2O (±0.2 kcal/mol)

isomer,ΔH relative to the lowest isomer listed (kcal/mol)
C=C[C@@H](C=O)N/C=C\CN,1.2
C=C[C@@H](C=O)N/C=C/CN,0.0

### C12H22N2O3 (±0.7 kcal/mol)

isomer,ΔH relative to the lowest isomer listed (kcal/mol)
C=C[C@@H](C(C)=O)N(C)[C@@H](NC[C@H]1O[C@@H]1C)OC,70.2
CC(C)[C@@H]1CCC[C@@](CC[N+](=O)[O-])(C(N)=O)C1,40.5
O[C@@H](C1COCOC1)[C@H]1NCC[C@@H]2CCN[C@@H]21,30.5
COC(=O)[C@@H]1CNC[C@@H](N(C)[C@H]2CCCO2)C1,21.2
O[C@@H](C1OCCCO1)[C@@]12NCCC[C@@H]1CCN2,19.4
CCO[C@@H]1N[C@H]2CCCCC[C@@H](C(N)=O)[C@@]21O,13.7
COC(=O)[C@@H]1CN[C@@]2(CO)CC[C@@H](CN)C[C@@H]12,3.9
CO[C@@]12OCN[C@@H](C)[C@@H]1CCC[C@@H]2NC(C)=O,0.0

### C6H9NO5S2 (±0.2 kcal/mol)

isomer,ΔH relative to the lowest isomer listed (kcal/mol)
C[S@@](=O)[C@H]1C(=O)NC(=O)[C@H]1S(C)(=O)=O,8.7
C[S@@](=O)[C@@H]1C(=O)NC(=O)[C@@H]1S(C)(=O)=O,6.8
C[S@@](=O)[C@@H]1C(=O)NC(=O)[C@H]1S(C)(=O)=O,1.2
C[S@@](=O)[C@H]1C(=O)NC(=O)[C@@H]1S(C)(=O)=O,0.0

### C12H11NOS (±0.7 kcal/mol)

isomer,ΔH relative to the lowest isomer listed (kcal/mol)
C=Cc1cc(SC)nc2cccc(O)c12,14.5
O[C@@H](c1ccccc1)c1ncccc1S,9.2
Cc1ccc(Sc2ccnc(O)c2)cc1,0.0

### C16H15F (±0.3 kcal/mol)

isomer,ΔH relative to the lowest isomer listed (kcal/mol)
FC/C=C\c1cccc(Cc2ccccc2)c1,0.7
FC/C=C/c1cccc(Cc2ccccc2)c1,0.0

### C5H6F3NO3 (±0.2 kcal/mol)

isomer,ΔH relative to the lowest isomer listed (kcal/mol)
N[C@@H]1C(=O)OC[C@@H]1OC(F)(F)F,0.0
N[C@@H]1C(=O)OC[C@H]1OC(F)(F)F,0.0

### C7H10F2OS (±0.2 kcal/mol)

isomer,ΔH relative to the lowest isomer listed (kcal/mol)
C=C[C@@H](O/C=C\C(F)F)SC,0.2
C=C[C@@H](O/C=C/C(F)F)SC,0.0